**Tautomeric equilibria (computed, gas phase, 298.15 K, machine-learned potential, ±0.04 eV)**

tautomer A,tautomer B,ΔH (A to B) (eV),ΔG (A to B) (eV)
C#Cc1[nH]c(C#N)c2c1SC(C=C1N=CNN1)C2N(C)C,C#Cc1[nH]c(C#N)c2c1SC(Cc1ncn[nH]1)C2N(C)C,-1.546,-1.549
C#Cc1[nH]c(C#N)c2c1SC(Cc1nnc[nH]1)C2N(C)C,C#Cc1[nH]c(C#N)c2c1SC(Cc1ncn[nH]1)C2N(C)C,-0.241,-0.246
C#Cc1[nH]c(C#N)c2c1SC(C=C1NC=NN1)C2N(C)C,C#Cc1[nH]c(C#N)c2c1SC(Cc1ncn[nH]1)C2N(C)C,-1.227,-1.194
C#Cc1[nH]c(C#N)c2c1SC(Cc1nc[nH]n1)C2N(C)C,C#Cc1[nH]c(C#N)c2c1SC(Cc1ncn[nH]1)C2N(C)C,-0.085,-0.061